**Calculated electron affinities of radicals (gas phase, 298.15 K, from a machine-learned potential, ±2 kJ/mol)**

radical: anion; electron affinity (kJ/mol)
O=C[CH]C(=O)C(F)F: O=C[CH-]C(=O)C(F)F; 323.2
O=CCC(=O)[C](F)F: O=CCC(=O)[C-](F)F; 213.6
[O]CCCOC1(OCOC(=O)C23CNCC2CCCN3)CC1: O=C(OCOC1(OCCC[O-])CC1)C12CNCC1CCCN2; 271.3
O=C(OCOC1(OCCCO)CC1)C12C[N]CC1CCCN2: O=C(OCOC1(OCCCO)CC1)C12C[N-]CC1CCCN2; 109.0
O=C(OCOC1(OCCCO)CC1)C12CNCC1CCC[N]2: O=C(OCOC1(OCCCO)CC1)C12CNCC1CCC[N-]2; 146.0
O=C([CH]c1nc(O)ncc1NO)C1Cc2scnc2C2CCCC12: O=C([CH-]c1nc(O)ncc1NO)C1Cc2scnc2C2CCCC12; 283.3
[O]c1ncc(NO)c(CC(=O)C2Cc3scnc3C3CCCC23)n1: O=C(Cc1nc([O-])ncc1NO)C1Cc2scnc2C2CCCC12; 294.0
O=C(Cc1nc(O)ncc1[N]O)C1Cc2scnc2C2CCCC12: O=C(Cc1nc(O)ncc1[N-]O)C1Cc2scnc2C2CCCC12; 201.0
[O]Nc1cnc(O)nc1CC(=O)C1Cc2scnc2C2CCCC12: O=C(Cc1nc(O)ncc1N[O-])C1Cc2scnc2C2CCCC12; 146.4
O=C(Cc1nc(O)ncc1NO)[C]1Cc2scnc2C2CCCC12: O=C(Cc1nc(O)ncc1NO)[C-]1Cc2scnc2C2CCCC12; 247.6
CS[CH]C(=O)OCC#N: CS[CH-]C(=O)OCC#N; 216.0
CSCC(=O)O[CH]C#N: CSCC(=O)O[CH-]C#N; 180.0
[CH2]C(=O)COC(=O)CCO: [CH2-]C(=O)COC(=O)CCO; 249.2
CC(=O)[CH]OC(=O)CCO: CC(=O)[CH-]OC(=O)CCO; 237.0
CC(=O)COC(=O)[CH]CO: CC(=O)COC(=O)[CH-]CO; 231.9
CC(=O)COC(=O)CC[O]: CC(=O)COC(=O)CC[O-]; 248.6
[C]#CC(=C)C=CSC: [C-]#CC(=C)C=CSC; 312.9
O=C[CH]C(=O)OO: O=C[CH-]C(=O)OO; 324.7
[O]OC(=O)CC=O: O=CCC(=O)O[O-]; 275.2
[C]#Cc1ccccc1C(Cc1cccc(S)n1)NN: [C-]#Cc1ccccc1C(Cc1cccc(S)n1)NN; 332.5
C#Cc1ccccc1C(Cc1cccc([S])n1)NN: C#Cc1ccccc1C(Cc1cccc([S-])n1)NN; 283.9
C#Cc1ccccc1C(Cc1cccc(S)n1)[N]N: C#Cc1ccccc1C(Cc1cccc(S)n1)[N-]N; 69.6
C#Cc1ccccc1C(Cc1cccc(S)n1)N[NH]: C#Cc1ccccc1C(Cc1cccc(S)n1)N[NH-]; 59.5
CCC[N]C(=O)COC: CCC[N-]C(=O)COC; 270.3
CCCNC(=O)[CH]OC: CCCNC(=O)[CH-]OC; 106.7